Effects of one substituent (calculated, isolated molecules, 298.15 K, ±0.03 eV)

Bond dissociation enthalpy:

| substituent | molecule | product | bond dissociation enthalpy (eV) |
| --- | --- | --- | --- |
| 2-furyl | C=CCC(=O)Cc1ccco1 | C=CC[C]=O + [CH2]c1ccco1 | 2.952 |
| 4-aminophenyl | C=CCC(=O)Cc1ccc(N)cc1 | C=CC[C]=O + [CH2]c1ccc(N)cc1 | 3.075 |
| ethynyl | C#CCC(=O)CC=C | C#C[CH2] + C=CC[C]=O | 3.097 |
| phenyl | C=CCC(=O)Cc1ccccc1 | C=CC[C]=O + [CH2]c1ccccc1 | 3.104 |
| dimethylamino | C=CCC(=O)CN(C)C | C=CC[C]=O + [CH2]N(C)C | 3.241 |
| formyl | C=CCC(=O)CC=O | C=CC[C]=O + [CH2]C=O | 3.242 |
| mercapto | C=CCC(=O)CS | C=CC[C]=O + [CH2]S | 3.336 |
| amino | C=CCC(=O)CN | C=CC[C]=O + [CH2]N | 3.344 |
| chloro | C=CCC(=O)CCl | C=CC[C]=O + [CH2]Cl | 3.448 |
| dimethylphosphino | C=CCC(=O)CP(C)C | C=CC[C]=O + [CH2]P(C)C | 3.475 |
| oxiranyl | C=CCC(=O)CC1CO1 | C=CC[C]=O + [CH2]C1CO1 | 3.510 |
| trifluoromethyl | C=CCC(=O)CC(F)(F)F | C=CC[C]=O + [CH2]C(F)(F)F | 3.606 |

| substituent | molecule | product | bond dissociation enthalpy (eV) |
| --- | --- | --- | --- |
| mercapto | CC(C)(C)c1cccc(OCS)c1 | CC(C)(C)c1cc[c]c(OCS)c1 + [H] | 4.878 |
| cyclopropyl | CC(C)(C)c1cccc(OCC2CC2)c1 | CC(C)(C)c1cc[c]c(OCC2CC2)c1 + [H] | 4.892 |
| H | COc1cccc(C(C)(C)C)c1 | COc1[c]ccc(C(C)(C)C)c1 + [H] | 4.894 |
| methyl | CCOc1cccc(C(C)(C)C)c1 | CCOc1[c]ccc(C(C)(C)C)c1 + [H] | 4.896 |
| ethyl | CCCOc1cccc(C(C)(C)C)c1 | CCCOc1[c]ccc(C(C)(C)C)c1 + [H] | 4.897 |
| tert-butyl | CC(C)(C)COc1cccc(C(C)(C)C)c1 | CC(C)(C)COc1[c]ccc(C(C)(C)C)c1 + [H] | 4.899 |
| hydroxymethyl | CC(C)(C)c1cccc(OCCO)c1 | CC(C)(C)c1cc[c]c(OCCO)c1 + [H] | 4.902 |
| ethynyl | C#CCOc1cccc(C(C)(C)C)c1 | C#CCOc1[c]ccc(C(C)(C)C)c1 + [H] | 4.909 |
| cyano | CC(C)(C)c1cccc(OCC#N)c1 | CC(C)(C)c1cc[c]c(OCC#N)c1 + [H] | 4.911 |
| acetoxy | CC(=O)OCOc1cccc(C(C)(C)C)c1 | CC(=O)OCOc1[c]ccc(C(C)(C)C)c1 + [H] | 4.926 |
| phenyl | CC(C)(C)c1cccc(OCc2ccccc2)c1 | CC(C)(C)c1cc[c]c(OCc2ccccc2)c1 + [H] | 4.928 |
| methoxy | COCOc1cccc(C(C)(C)C)c1 | COCOc1[c]ccc(C(C)(C)C)c1 + [H] | 4.933 |

Proton affinity:

| substituent | molecule | product | proton affinity (eV) |
| --- | --- | --- | --- |
| cyano | CC(=O)ON1CCC(C#N)C1 | CC(=O)O[NH+]1CCC(C#N)C1 | 9.262 |
| fluoro | CC(=O)ON1CCC(F)C1 | CC(=O)O[NH+]1CCC(F)C1 | 9.542 |
| bromo | CC(=O)ON1CCC(Br)C1 | CC(=O)O[NH+]1CCC(Br)C1 | 9.583 |
| methylsulfonyl | CC(=O)ON1CCC(S(C)(=O)=O)C1 | CC(=O)O[NH+]1CCC(S(C)(=O)=O)C1 | 9.625 |
| mercapto | CC(=O)ON1CCC(S)C1 | CC(=O)O[NH+]1CCC(S)C1 | 9.688 |
| H | CC(=O)ON1CCCC1 | CC(=O)O[NH+]1CCCC1 | 9.715 |
| carboxy | CC(=O)ON1CCC(C(=O)O)C1 | CC(=O)O[NH+]1CCC(C(=O)O)C1 | 9.745 |
| hydroxymethyl | CC(=O)ON1CCC(CO)C1 | CC(=O)O[NH+]1CCC(CO)C1 | 9.793 |
| isopropyl | CC(=O)ON1CCC(C(C)C)C1 | CC(=O)O[NH+]1CCC(C(C)C)C1 | 9.809 |
| methoxy | COC1CCN(OC(C)=O)C1 | COC1CC[NH+](OC(C)=O)C1 | 9.844 |
| methoxycarbonyl | COC(=O)C1CCN(OC(C)=O)C1 | COC(=O)C1CC[NH+](OC(C)=O)C1 | 9.881 |
| benzyl | CC(=O)ON1CCC(Cc2ccccc2)C1 | CC(=O)O[NH+]1CCC(Cc2ccccc2)C1 | 9.985 |